## Isomers of C7H11NO (computed, gas phase, 298.15 K, from a machine-learned potential, ±0.018 eV)

isomer: ΔH relative to the lowest isomer listed (eV)
CC/N=C/C=C/[C@@H]1CO1: 1.316
C=CC/N=C/C=C/OC: 1.209
OC/N=C/C=C/C1CC1: 1.067
O/C=C\C=N\C1CCC1: 0.526
CC(C)/N=C/C=C/C=O: 0.155
CC(C)/C=C/C=N/C=O: 0.000